Conformers (computed, gas phase, atoms numbered as in the SMILES, hydrogens last, ±0.4 kJ/mol)

**CC/C(=N\CN)OC**

{"conformer": "1", "shape": "C1-C2-C3-N4 94°; C3-N4-C5-N6 -175°; N4-C5-N6-H16 58°; C2-C3-O7-C8 177°", "energy_above_the_lowest_kj_per_mol": 0.00}
{"conformer": "2", "shape": "C1-C2-C3-N4 87°; C3-N4-C5-N6 -132°; N4-C5-N6-H16 62°; C2-C3-O7-C8 177°", "energy_above_the_lowest_kj_per_mol": 0.69}
{"conformer": "3", "shape": "C1-C2-C3-N4 -179°; C3-N4-C5-N6 -179°; N4-C5-N6-H16 58°; C2-C3-O7-C8 -180°", "energy_above_the_lowest_kj_per_mol": 1.91}
{"conformer": "4", "shape": "C1-C2-C3-N4 -106°; C3-N4-C5-N6 74°; N4-C5-N6-H16 173°; C2-C3-O7-C8 -178°", "energy_above_the_lowest_kj_per_mol": 4.95}

**O=C1O[C@H](F)C[C@H]1C1CC1**

{"conformer": "1", "shape": "C6-C7-C8-C9 -88°", "energy_above_the_lowest_kj_per_mol": 0.00}
{"conformer": "2", "shape": "C6-C7-C8-C9 37°", "energy_above_the_lowest_kj_per_mol": 2.42}
{"conformer": "3", "shape": "C6-C7-C8-C9 156°", "energy_above_the_lowest_kj_per_mol": 8.70}
{"conformer": "4", "shape": "C6-C7-C8-C9 -93°", "energy_above_the_lowest_kj_per_mol": 10.64}
{"conformer": "5", "shape": "C6-C7-C8-C9 29°", "energy_above_the_lowest_kj_per_mol": 11.40}